Electron affinities of radicals, computed (isolated molecules, 298.15 K, ±0.5 kcal/mol):

radical: anion; electron affinity (kcal/mol)
- C=C(C)C([O])=CC(=O)CC(=O)O: C=C(C)C([O-])=CC(=O)CC(=O)O; 84.5
- C=C(C)C(O)=CC(=O)[CH]C(=O)O: C=C(C)C(O)=CC(=O)[CH-]C(=O)O; 80.2
- C=C(C)C(O)=CC(=O)CC([O])=O: C=C(C)C(O)=CC(=O)CC(=O)[O-]; 90.6